Computed positions (Å), relaxed molecules. Atoms in the order of the SMILES, hydrogens last

Cl\C=C/C=C/C=C/[C@@H]1CO1

19
Cl\C=C/C=C/C=C/[C@@H]1CO1
Cl -2.95 -0.27 4.14
C -1.54 0.72 4.16
C -0.72 0.87 3.11
C -0.88 0.25 1.82
C -0.01 0.44 0.81
C -0.16 -0.17 -0.49
C 0.70 0.01 -1.50
C 0.55 -0.63 -2.82
C 1.71 -0.94 -3.65
O 0.88 0.18 -3.96
H -1.37 1.20 5.11
H 0.14 1.51 3.26
H -1.74 -0.40 1.67
H 0.85 1.08 0.96
H -1.02 -0.82 -0.64
H 1.56 0.66 -1.38
H -0.34 -1.23 -2.95
H 2.70 -0.69 -3.28
H 1.66 -1.76 -4.36

Double bonds: C2=C3, C4=C5, C6=C7

Angles: Cl1–C2–C3 124°, C2–C3–C4 126°, C3–C4–C5 123°, C4–C5–C6 123°, C5–C6–C7 124°, C6–C7–C8 123°, C7–C8–C9 121°, C7–C8–O10 116°, C9–C8–O10 59°, C8–C9–O10 60°, C8–O10–C9 61°

C2=C3 Z: Cl1 and C4 on the same side
C4=C5 E: C3 and C6 on opposite sides
C6=C7 E: C5 and C8 on opposite sides

CC[C@@](O)(C#N)CO

17
CC[C@@](O)(C#N)CO
C 1.47 -0.73 1.55
C 0.99 -0.67 0.10
C -0.32 0.08 -0.06
O -1.30 -0.56 0.72
C -0.17 1.49 0.38
N -0.09 2.62 0.65
C -0.78 0.11 -1.52
O -2.07 0.68 -1.62
H 2.40 -1.29 1.62
H 0.72 -1.21 2.17
H 1.65 0.27 1.94
H 0.83 -1.67 -0.28
H 1.74 -0.19 -0.53
H -2.16 -0.25 0.40
H -0.05 0.63 -2.14
H -0.86 -0.92 -1.86
H -1.99 1.63 -1.53

Triple bond: C5#N6

Angles: C1–C2–C3 113°, C2–C3–O4 109°, C2–C3–C5 111°, C2–C3–C7 112°, O4–C3–C5 110°, O4–C3–C7 109°, C5–C3–C7 107°, C3–C5–N6 176°, C3–C7–O8 110°